# Bond strengths of C#Cc1cscc1C(C)(C)C, calculated (gas phase, 298.15 K, ±2 kJ/mol)

| bond | radicals formed | bond dissociation enthalpy (kJ/mol) |
| --- | --- | --- |
| C-C | C#Cc1cscc1[C](C)C + methyl radical, [CH3] | 327.6 |
| C-H | C#Cc1cscc1C([CH2])(C)C + hydrogen atom, [H] | 428.0 |
| C-C | C#Cc1[c]csc1 + tert-butyl radical, C[C](C)C | 433.1 |
| C-H | C#Cc1cs[c]c1C(C)(C)C + hydrogen atom, [H] | 489.8 |
| C-H | C#Cc1[c]scc1C(C)(C)C + hydrogen atom, [H] | 495.4 |
| C-H | [C]#Cc1cscc1C(C)(C)C + hydrogen atom, [H] | 536.4 |
| C-C | [C]#C + CC(C)(C)c1[c]csc1 | 591.6 |